Calculated positions (Å), molecules relaxed and distorted. Atoms in the order of the SMILES, hydrogens last

N[C@](O)(CF)CCCl

Relaxed:
atom  x (Å)  y (Å)  z (Å)
N1    0.63   0.75   -1.28
C2    0.63   0.10   0.01
O3    1.78   0.40   0.80
C4    0.57   -1.40  -0.21
F5    1.78   -1.77  -0.81
C6    -0.53  0.63   0.85
C7    -1.91  0.46   0.25
Cl8   -2.57  -1.19  0.52
H9    1.32   0.32   -1.88
H10   0.89   1.72   -1.16
H11   2.53   -0.05  0.39
H12   -0.23  -1.69  -0.88
H13   0.49   -1.93  0.73
H14   -0.49  0.20   1.84
H15   -0.35  1.71   0.96
H16   -2.63  1.13   0.71
H17   -1.90  0.61   -0.83

0.39 eV higher:
atom  x (Å)  y (Å)  z (Å)
N1    0.63   0.76   -1.25
C2    0.61   0.10   -0.01
O3    1.80   0.43   0.80
C4    0.58   -1.42  -0.23
F5    1.76   -1.80  -0.81
C6    -0.48  0.61   0.84
C7    -1.92  0.48   0.30
Cl8   -2.54  -1.18  0.52
H9    1.32   0.31   -1.90
H10   0.89   1.74   -1.19
H11   2.55   -0.04  0.41
H12   -0.25  -1.64  -0.87
H13   0.47   -1.91  0.71
H14   -0.51  0.22   1.83
H15   -0.34  1.69   0.98
H16   -2.60  1.14   0.69
H17   -1.94  0.62   -0.84

COCCNC(=O)Cc1ccc(C)cc1

11.59 eV higher:
atom  x (Å)  y (Å)  z (Å)
C1    -2.07  1.46   0.81
O2    -2.24  -0.09  0.81
C3    -2.68  -0.51  -0.53
C4    -2.55  -1.75  -0.53
N5    -1.19  -2.36  -0.14
C6    -0.24  -2.36  -1.27
O7    -0.45  -2.33  -2.38
C8    1.06   -2.31  -0.64
C9    1.54   -0.94  -0.18
C10   1.48   0.10   -1.20
C11   1.89   1.45   -0.83
C12   2.06   1.69   0.46
C13   2.31   3.13   0.77
C14   1.78   0.59   1.41
C15   1.72   -0.48  1.11
H16   -1.36  1.72   0.01
H17   -1.87  1.69   1.78
H18   -3.01  1.96   0.50
H19   -2.16  -0.14  -1.17
H20   -3.60  -0.12  -0.83
H21   -2.69  -2.28  -1.64
H22   -3.08  -2.47  0.21
H23   -0.99  -1.98  0.70
H24   1.32   -3.02  0.13
H25   1.90   -2.52  -1.46
H26   1.43   -0.20  -2.04
H27   1.70   2.27   -1.56
H28   3.30   3.44   0.70
H29   2.06   3.34   2.17
H30   1.37   3.76   0.44
H31   2.08   0.96   2.56
H32   1.71   -1.26  1.76

Relaxed:
atom  x (Å)  y (Å)  z (Å)
C1    -2.06  1.40   0.75
O2    -2.32  0.01   0.74
C3    -2.66  -0.45  -0.55
C4    -2.56  -1.96  -0.52
N5    -1.21  -2.37  -0.20
C6    -0.26  -2.39  -1.18
O7    -0.53  -2.42  -2.37
C8    1.17   -2.34  -0.67
C9    1.47   -0.92  -0.24
C10   1.50   0.11   -1.18
C11   1.72   1.42   -0.79
C12   1.92   1.75   0.55
C13   2.18   3.17   0.96
C14   1.90   0.72   1.49
C15   1.68   -0.60  1.10
H16   -1.22  1.65   0.11
H17   -1.83  1.68   1.78
H18   -2.94  1.96   0.42
H19   -1.97  -0.05  -1.29
H20   -3.68  -0.13  -0.81
H21   -2.82  -2.37  -1.49
H22   -3.24  -2.37  0.23
H23   -0.89  -2.07  0.71
H24   1.30   -3.02  0.17
H25   1.81   -2.65  -1.49
H26   1.33   -0.13  -2.23
H27   1.73   2.20   -1.54
H28   3.17   3.49   0.63
H29   2.14   3.28   2.04
H30   1.45   3.84   0.51
H31   2.06   0.95   2.53
H32   1.67   -1.38  1.85

C#CCC(=O)/C=C\[C@H](O)CC#N

0.42 eV higher:
atom  x (Å)  y (Å)  z (Å)
C1    3.92   2.04   0.06
C2    3.15   1.58   -0.67
C3    2.12   1.03   -1.62
C4    0.74   0.86   -0.94
O5    -0.22  1.39   -1.39
C6    0.76   0.01   0.29
C7    -0.30  -0.56  0.81
C8    -1.71  -0.47  0.23
O9    -2.25  0.86   0.42
C10   -2.70  -1.38  0.97
C11   -2.26  -2.76  0.81
N12   -1.90  -3.87  0.69
H13   4.64   2.36   0.74
H14   2.44   0.11   -2.00
H15   1.95   1.74   -2.42
H16   1.73   -0.14  0.74
H17   -0.17  -1.20  1.68
H18   -1.74  -0.69  -0.82
H19   -1.76  1.45   -0.12
H20   -3.66  -1.25  0.52
H21   -2.72  -1.10  2.01

Relaxed:
atom  x (Å)  y (Å)  z (Å)
C1    3.94   2.02   0.08
C2    3.13   1.59   -0.70
C3    2.11   1.07   -1.61
C4    0.77   0.86   -0.92
O5    -0.24  1.36   -1.39
C6    0.77   0.01   0.29
C7    -0.32  -0.57  0.79
C8    -1.72  -0.44  0.24
O9    -2.26  0.85   0.44
C10   -2.69  -1.38  0.96
C11   -2.28  -2.78  0.83
N12   -1.92  -3.87  0.71
H13   4.66   2.40   0.75
H14   2.44   0.11   -2.01
H15   1.96   1.75   -2.45
H16   1.73   -0.16  0.75
H17   -0.19  -1.20  1.67
H18   -1.71  -0.69  -0.82
H19   -1.76  1.42   -0.16
H20   -3.69  -1.25  0.54
H21   -2.73  -1.12  2.02

N#C[C@H](O)/C=C/C=O

0.70 eV higher:
atom  x (Å)  y (Å)  z (Å)
N1    1.10   2.05   1.94
C2    1.24   1.16   1.20
C3    1.42   0.01   0.26
O4    2.21   0.35   -0.88
C5    0.09   -0.49  -0.27
C6    -1.11  -0.04  0.08
C7    -2.28  -0.75  -0.53
O8    -3.41  -0.29  -0.25
H9    1.97   -0.77  0.83
H10   1.85   1.10   -1.36
H11   0.25   -1.44  -0.98
H12   -1.23  0.75   0.84
H13   -2.00  -1.50  -1.13

Relaxed:
atom  x (Å)  y (Å)  z (Å)
N1    1.06   2.02   1.93
C2    1.23   1.13   1.21
C3    1.43   0.01   0.27
O4    2.27   0.38   -0.80
C5    0.12   -0.54  -0.22
C6    -1.09  -0.09  0.11
C7    -2.29  -0.71  -0.47
O8    -3.42  -0.35  -0.23
H9    1.97   -0.77  0.80
H10   1.84   1.08   -1.30
H11   0.22   -1.36  -0.92
H12   -1.24  0.73   0.80
H13   -2.10  -1.55  -1.17